## Calculated isomers (gas phase, 298.15 K)

### C12H21NO (±1 kJ/mol)

{"isomer": "O[C@H](C1CC1)[C@@]12CCCCN[C@@H]1CC2", "enthalpy_above_the_lowest_of_these_kj_per_mol": 0}
{"isomer": "O[C@H](C1CC1)[C@@]12CCCCN[C@H]1CC2", "enthalpy_above_the_lowest_of_these_kj_per_mol": 12}
{"isomer": "O[C@H](C1CC1)[C@]12CCCCN[C@@H]1CC2", "enthalpy_above_the_lowest_of_these_kj_per_mol": 13}
{"isomer": "O[C@H](C1CC1)[C@]12CCCCN[C@H]1CC2", "enthalpy_above_the_lowest_of_these_kj_per_mol": 1}

### C6H8O2S (±0.8 kJ/mol)

{"isomer": "C#C/C=C(/O)C[S@](C)=O", "enthalpy_above_the_lowest_of_these_kj_per_mol": 0}
{"isomer": "C#C/C=C(\\O)C[S@](C)=O", "enthalpy_above_the_lowest_of_these_kj_per_mol": 12}

### C10H18F3NO3 (±3 kJ/mol)

{"isomer": "CO[C@H]1CC[C@@H](CN)CO[C@@H](OC(F)(F)F)C1", "enthalpy_above_the_lowest_of_these_kj_per_mol": 0}
{"isomer": "CO[C@H]1CCO[C@@H]([C@@H](OC(C)C)C(F)(F)F)N1", "enthalpy_above_the_lowest_of_these_kj_per_mol": 5}

### C10H12OS2 (±1 kJ/mol)

{"isomer": "C=CO[C@H](/C=C/SC)c1cccs1", "enthalpy_above_the_lowest_of_these_kj_per_mol": 5}
{"isomer": "C=CO[C@H](/C=C\\SC)c1cccs1", "enthalpy_above_the_lowest_of_these_kj_per_mol": 0}